## Bond lengths and angles (calculated, gas phase, atoms numbered as in the SMILES, hydrogens last)

### C#Cc1ccc(-c2ccc(F)cc2)cc1

bond: length (Å)
C1#C2: 1.207
C2-C3: 1.430
C3:C4: 1.398
C4:C5: 1.386
C5:C6: 1.398
C6-C7: 1.478
C7:C8: 1.398
C8:C9: 1.389
C9:C10: 1.383
C10-F11: 1.343
C10:C12: 1.383
C12:C13: 1.389
C6:C14: 1.398
C14:C15: 1.387
C15:C3: 1.398
C13:C7: 1.397
C1-H16: 1.061
C4-H17: 1.080
C5-H18: 1.082
C8-H19: 1.081
C9-H20: 1.080
C12-H21: 1.080
C13-H22: 1.081
C14-H23: 1.081
C15-H24: 1.080

angle: value (degrees)
C1-C2-C3: 179.5
C2-C3-C4: 120.4
C2-C3-C15: 120.7
C4-C3-C15: 119.0
C3-C4-C5: 120.4
C4-C5-C6: 121.0
C5-C6-C7: 120.8
C5-C6-C14: 118.3
C7-C6-C14: 120.8
C6-C7-C8: 120.8
C6-C7-C13: 120.8
C8-C7-C13: 118.5
C7-C8-C9: 121.2
C8-C9-C10: 118.5

### O=C(N[C@@H]1CC[C@@H]2SCNCC[C@@H]2N1)[C@H]1C[C@@H](O)CO[C@]1(S)Br

bond: length (Å)
O1=C2: 1.227
C2-N3: 1.342
N3-C4: 1.443
C4-C5: 1.516
C5-C6: 1.523
C6-C7: 1.529
C7-S8: 1.819
S8-C9: 1.828
C9-N10: 1.441
N10-C11: 1.466
C11-C12: 1.528
C12-C13: 1.531
C13-N14: 1.457
C2-C15: 1.534
C15-C16: 1.540
C16-C17: 1.523
C17-O18: 1.427
C17-C19: 1.512
C19-O20: 1.423
O20-C21: 1.377
C21-S22: 1.797
C21-Br23: 2.045
N14-C4: 1.456
C21-C15: 1.542
C13-C7: 1.531
N3-H24: 1.012
C4-H25: 1.098
C5-H26: 1.093
C5-H27: 1.090
C6-H28: 1.090
C6-H29: 1.094
C7-H30: 1.093
C9-H31: 1.088
C9-H32: 1.090
N10-H33: 1.011
C11-H34: 1.093
C11-H35: 1.090
C12-H36: 1.092
C12-H37: 1.093
C13-H38: 1.105
N14-H39: 1.015
C15-H40: 1.088
C16-H41: 1.090
C16-H42: 1.089
C17-H43: 1.094
O18-H44: 0.960
C19-H45: 1.089
C19-H46: 1.092
S22-H47: 1.340

angle: value (degrees)
O1-C2-N3: 123.2
O1-C2-C15: 118.8
N3-C2-C15: 118.0
C2-N3-C4: 120.7
N3-C4-C5: 110.3
N3-C4-N14: 109.0
C5-C4-N14: 109.2
C4-C5-C6: 109.7
C5-C6-C7: 111.8
C6-C7-S8: 109.1
C6-C7-C13: 109.6
S8-C7-C13: 115.4
C7-S8-C9: 97.8
S8-C9-N10: 117.6